Computed electron affinities of radicals (isolated molecules, 298.15 K, ±0.5 kcal/mol)

radical	anion	electron affinity (kcal/mol)
COC(=O)[C]1C=COC1	COC(=O)[C-]1C=COC1	29.1
CC(=O)NC1CCN([S])C1	CC(=O)NC1CCN([S-])C1	37.1
[CH2]C(=O)NC1CCN(S)C1	[CH2-]C(=O)NC1CCN(S)C1	40.9
COC(=N)[CH]C(=O)OC	COC(=N)[CH-]C(=O)OC	56.2
CC(C)(C)CS(=O)(=O)N[CH]S(C)(=O)=O	CC(C)(C)CS(=O)(=O)N[CH-]S(C)(=O)=O	56.3
CC(C)(C)[CH]S(=O)(=O)NCS(C)(=O)=O	CC(C)(C)[CH-]S(=O)(=O)NCS(C)(=O)=O	60.7
CC(=O)[N]C1CCN(S)C1	CC(=O)[N-]C1CCN(S)C1	67.7
[CH2]S(=O)(=O)CNS(=O)(=O)CC(C)(C)C	[CH2-]S(=O)(=O)CNS(=O)(=O)CC(C)(C)C	69.0
[C]#CC1C=C1c1ccc(C(F)(F)F)cc1	[C-]#CC1C=C1c1ccc(C(F)(F)F)cc1	71.3
CCc1coc(C([NH])=O)n1	CCc1coc(C([NH-])=O)n1	73.1
[NH]c1ccc([N+](=O)[O-])nn1	[NH-]c1ccc([N+](=O)[O-])nn1	77.2
CC(C)(C)CS(=O)(=O)[N]CS(C)(=O)=O	CC(C)(C)CS(=O)(=O)[N-]CS(C)(=O)=O	87.2